# Reaction thermochemistry, calculated (isolated molecules, 298.15 K, machine-learned potential, ±3 kJ/mol)

reaction	heat of reaction (kJ/mol)	Gibbs energy of reaction (kJ/mol)
CC(C)(C)c1cocc1Br + O[N+](=O)[O-] → CC(C)(C)c1c(Br)coc1[N+](=O)[O-] + O	-76	-70
CC(C)(C)c1cocc1Br + ClCl → CC(C)(CCl)c1cocc1Br + Cl	-119	-116
CC(C)(C)c1cocc1C#N + ClCl → CC(C)(C)c1coc(Cl)c1C#N + Cl	-108	-106
CC(C)(C)c1cocc1C#N + ClCl → CC(C)(CCl)c1cocc1C#N + Cl	-118	-116
CC(C)(C)c1cocc1C(=O)O + CO → COC(=O)c1cocc1C(C)(C)C + O	-20	-15
CC(C)(C)c1cocc1C(=O)O + C → CC(C)C + Cc1cocc1C(=O)O	13	1
CC(C)(C)c1cocc1C(F)(F)F + O[N+](=O)[O-] → CC(C)(C)c1coc([N+](=O)[O-])c1C(F)(F)F + O	-73	-66
CC(C)(C)c1cocc1C(F)(F)F + ClCl → CC(C)(C)c1coc(Cl)c1C(F)(F)F + Cl	-100	-97